**Conformers, calculated (isolated molecules, atoms numbered as in the SMILES, hydrogens last, from a machine-learned potential, ±0.1 kcal/mol)**

NC[C@](N)(O)B(O)O

{"conformer": "1", "shape": "H9-N1-C2-C3 -62°; N1-C2-C3-N4 180°; C2-C3-N4-H13 -62°; C2-C3-O5-H15 80°; C2-C3-B6-O7 29°; hydrogen bond O7-H···N1 1.89 Å", "relative_energy_kcal_per_mol": 0.00}
{"conformer": "2", "shape": "H9-N1-C2-C3 -177°; N1-C2-C3-N4 -61°; C2-C3-N4-H13 -64°; C2-C3-O5-H15 60°; C2-C3-B6-O7 145°; hydrogen bond O7-H···O5 2.18 Å; hydrogen bond O8-H···N1 1.93 Å", "relative_energy_kcal_per_mol": 0.36}
{"conformer": "3", "shape": "H9-N1-C2-C3 154°; N1-C2-C3-N4 65°; C2-C3-N4-H13 -68°; C2-C3-O5-H15 41°; C2-C3-B6-O7 -65°; hydrogen bond O5-H···N1 2.21 Å; hydrogen bond O8-H···O5 2.07 Å", "relative_energy_kcal_per_mol": 1.07}
{"conformer": "4", "shape": "H9-N1-C2-C3 -163°; N1-C2-C3-N4 -65°; C2-C3-N4-H13 102°; C2-C3-O5-H15 124°; C2-C3-B6-O7 -47°; hydrogen bond O7-H···N1 1.96 Å; hydrogen bond O8-H···O5 2.18 Å", "relative_energy_kcal_per_mol": 2.85}
{"conformer": "5", "shape": "H9-N1-C2-C3 162°; N1-C2-C3-N4 -65°; C2-C3-N4-H13 158°; C2-C3-O5-H15 88°; C2-C3-B6-O7 17°", "relative_energy_kcal_per_mol": 7.97}

NC[C@](N)(O)C1CC1

{"conformer": "1", "shape": "H9-N1-C2-C3 -165°; N1-C2-C3-N4 169°; C2-C3-N4-H13 173°; C2-C3-O5-H15 -31°; C2-C3-C6-C7 160°; hydrogen bond O5-H···N1 2.08 Å", "relative_energy_kcal_per_mol": 0.00}
{"conformer": "2", "shape": "H9-N1-C2-C3 154°; N1-C2-C3-N4 65°; C2-C3-N4-H13 -70°; C2-C3-O5-H15 40°; C2-C3-C6-C7 81°; hydrogen bond O5-H···N1 2.21 Å", "relative_energy_kcal_per_mol": 0.53}
{"conformer": "3", "shape": "H9-N1-C2-C3 170°; N1-C2-C3-N4 66°; C2-C3-N4-H13 -168°; C2-C3-O5-H15 35°; C2-C3-C6-C7 83°; hydrogen bond O5-H···N1 2.08 Å", "relative_energy_kcal_per_mol": 1.01}
{"conformer": "4", "shape": "H9-N1-C2-C3 84°; N1-C2-C3-N4 173°; C2-C3-N4-H13 -57°; C2-C3-O5-H15 -40°; C2-C3-C6-C7 -147°; hydrogen bond O5-H···N1 2.17 Å", "relative_energy_kcal_per_mol": 2.15}
{"conformer": "5", "shape": "H9-N1-C2-C3 68°; N1-C2-C3-N4 53°; C2-C3-N4-H13 74°; C2-C3-O5-H15 167°; C2-C3-C6-C7 -163°", "relative_energy_kcal_per_mol": 2.80}